# Calculated conformers (isolated molecules, atoms numbered as in the SMILES, hydrogens last, machine-learned potential, ±0.1 kcal/mol)

## C=C[C@]1(C)CCCN1

conformer: shape, relative energy (kcal/mol)
1: C1-C2-C3-C4 -120°, 0.00
2: C1-C2-C3-C4 -115°, 0.20
3: C1-C2-C3-C4 4°, 0.33
4: C1-C2-C3-C4 -1°, 0.45
5: C1-C2-C3-C4 -1°, 0.78

## C=C[C@]1(C)CCCSC1

1: C1-C2-C3-C4 1°; C2 on C3 equatorial; C4 on C3 axial, 0.00
2: C1-C2-C3-C4 121°; C2 on C3 equatorial; C4 on C3 axial, 0.16
3: C1-C2-C3-C4 -2°, 4.33
4: C1-C2-C3-C4 -115°, 4.49
5: C1-C2-C3-C4 0°, 5.45

## C=C[C@]1(C)NCN(/C=N/OC(F)(F)F)[C@@H]1CC

1: C1-C2-C3-C4 109°; C6-N7-C8-N9 -13°; C8-N9-O10-C11 175°; N9-O10-C11-F12 -180°; N7-C15-C16-C17 61°, 0.00
2: C1-C2-C3-C4 109°; C6-N7-C8-N9 162°; C8-N9-O10-C11 -169°; N9-O10-C11-F12 61°; N7-C15-C16-C17 59°, 0.57
3: C1-C2-C3-C4 -9°; C6-N7-C8-N9 -15°; C8-N9-O10-C11 173°; N9-O10-C11-F12 180°; N7-C15-C16-C17 61°, 0.83
4: C1-C2-C3-C4 -3°; C6-N7-C8-N9 167°; C8-N9-O10-C11 -170°; N9-O10-C11-F12 180°; N7-C15-C16-C17 160°, 2.15
5: C1-C2-C3-C4 -3°; C6-N7-C8-N9 -9°; C8-N9-O10-C11 175°; N9-O10-C11-F12 -180°; N7-C15-C16-C17 162°, 2.31

## C=CC1(C=C)C[C@H]2CCC[C@H]3N([Si](C)(C)CNC)CC[C@@]231

1: C1-C2-C3-C4 116°; C2-C3-C4-C5 -123°; C11-N12-Si13-C14 90°; N12-Si13-C16-N17 -59°; Si13-C16-N17-C18 -176°; C6 on C7 equatorial; N12 on C11 equatorial; C20 on C21 axial; C3 on C21 equatorial, 0.00
2: C1-C2-C3-C4 -114°; C2-C3-C4-C5 7°; C11-N12-Si13-C14 -174°; N12-Si13-C16-N17 -41°; Si13-C16-N17-C18 -179°, 0.04
3: C1-C2-C3-C4 123°; C2-C3-C4-C5 -120°; C11-N12-Si13-C14 -31°; N12-Si13-C16-N17 173°; Si13-C16-N17-C18 180°; C6 on C7 equatorial; N12 on C11 equatorial; C20 on C21 axial; C3 on C21 equatorial, 1.28
4: C1-C2-C3-C4 -118°; C2-C3-C4-C5 -70°; C11-N12-Si13-C14 86°; N12-Si13-C16-N17 175°; Si13-C16-N17-C18 -179°; C6 on C7 equatorial; N12 on C11 equatorial; C20 on C21 axial; C3 on C21 equatorial, 1.90
5: C1-C2-C3-C4 -70°; C2-C3-C4-C5 -119°; C11-N12-Si13-C14 -32°; N12-Si13-C16-N17 -72°; Si13-C16-N17-C18 180°; C6 on C7 equatorial; N12 on C11 equatorial; C20 on C21 axial; C3 on C21 equatorial, 2.40